Electron affinities of radicals (calculated, isolated molecules, 298.15 K, from a machine-learned potential, ±0.5 kcal/mol):

radical	anion	electron affinity (kcal/mol)
[NH]CC(O)CC(F)(F)F	[NH-]CC(O)CC(F)(F)F	39.3
CSC(=O)[CH]S	CSC(=O)[CH-]S	45.1
O=C1N[C](Br)C(=O)N1	O=c1[nH]c(=O)[c-](Br)[nH]1	48.6
NCNS(=O)(=O)[CH]S	NCNS(=O)(=O)[CH-]S	52.1
CSC(=O)C[S]	CSC(=O)C[S-]	59.0
NCC([O])CC(F)(F)F	NCC([O-])CC(F)(F)F	59.1
C=CC(O)CC[O]	C=CC(O)CC[O-]	62.2
C=CC([O])CCO	C=CC([O-])CCO	63.1
NCNS(=O)(=O)C[S]	NCNS(=O)(=O)C[S-]	69.7
NC[N]S(=O)(=O)CS	NC[N-]S(=O)(=O)CS	77.0
O=C([N]CCl)OCF	O=C([N-]CCl)OCF	83.8
O=C1C=C([S])C(=O)O1	O=C1C=C([S-])C(=O)O1	86.7
O=C1[N]C(=O)C(Br)N1	O=C1[N-]C(=O)C(Br)N1	102.7